## Isomers, computed (gas phase, 298.15 K)

### C17H16 (±0.03 eV)

isomer	enthalpy above the lowest of these (eV)
Cc1ccc(C2=C[C@H]2c2ccc(C)cc2)cc1	0.348
C(#CCc1ccccc1)CCc1ccccc1	0.000
Cc1ccc([C@H]2C=C2Cc2ccccc2)cc1	0.568
Cc1ccc(C2=C[C@H]2Cc2ccccc2)cc1	0.502

### C13H16N8 (±0.04 eV)

isomer	enthalpy above the lowest of these (eV)
CN(c1ccc(CCCn2cccn2)nc1)c1nn[nH]n1	0.323
Nc1[nH]nnc1[C@H](CCc1nn[nH]n1)Cc1ccccc1	0.000

### C11H16BrN3O2 (±0.03 eV)

isomer	enthalpy above the lowest of these (eV)
CC(=O)c1nnncc1C[C@](C)(Br)OC(C)C	1.941
CN[C@H]1CCC[C@H](OC(=O)c2ncc(Br)[nH]2)C1	0.000

### C6H10NO4P (±0.01 eV)

isomer	enthalpy above the lowest of these (eV)
CP(C)[C@H]1C(=O)OC[C@@H]1[N+](=O)[O-]	0.000
CP(C)[C@H]1C(=O)OC[C@H]1[N+](=O)[O-]	0.081

### C14H20N2O2 (±0.03 eV)

isomer	enthalpy above the lowest of these (eV)
CC(=O)N[C@H](CCC(N)=O)CCc1ccccc1	0.000
CC(=O)Nc1cccc(C(=O)NCC(C)(C)C)c1	0.180
CN(/C=C/C(C)(C)C)Cc1ccc([N+](=O)[O-])cc1	4.780
CC(=O)NCNC(=O)c1cccc(C(C)(C)C)c1	0.160
CC(=O)Nc1cccc(NC(=O)CC(C)(C)C)c1	0.198
CC(=O)N[C@H](NC(=O)c1ccccc1)C(C)(C)C	0.187

### C4H5F3O2 (±0.018 eV)

isomer	enthalpy above the lowest of these (eV)
CO[C@H]1O[C@@H]1C(F)(F)F	0.877
FC(F)(F)[C@H]1COCO1	0.000
CO/C=C/OC(F)(F)F	0.593
C=COCOC(F)(F)F	0.263
OOC/C=C/C(F)(F)F	2.615

### C12H14N2O2 (±0.011 eV)

isomer	enthalpy above the lowest of these (eV)
CC(=O)N[C@H]1CC[C@H](c2ccncc2)C1=O	0.000
CC(=O)N[C@H]1CC[C@@H](c2ccncc2)C1=O	0.017

### C9H12O2S (±0.01 eV)

isomer	enthalpy above the lowest of these (eV)
C=C/C=C(\C(=O)CC=C)[S@](C)=O	0.000
C=C/C=C(/C(=O)CC=C)[S@](C)=O	0.016